## Conformers of FC(F)(F)[C@H]1CC[C@H]2CCCCC[C@H]2C1, computed (isolated molecules, atoms numbered as in the SMILES, hydrogens last, ±0.004 eV)

{"conformer": "1", "shape": "F1-C2-C5-C6 -62°; C2 on C5 equatorial; C9 on C8 axial; C13 on C14 equatorial", "relative_energy_ev": 0.000}
{"conformer": "2", "shape": "F1-C2-C5-C6 -58°", "relative_energy_ev": 0.077}
{"conformer": "3", "shape": "F1-C2-C5-C6 175°", "relative_energy_ev": 0.153}
{"conformer": "4", "shape": "F1-C2-C5-C6 -65°", "relative_energy_ev": 0.198}
{"conformer": "5", "shape": "F1-C2-C5-C6 -172°; C2 on C5 axial; C9 on C8 equatorial; C13 on C14 axial", "relative_energy_ev": 0.204}